Computed enthalpies of homolysis (gas phase, 298.15 K, ±0.5 kcal/mol):

COC(=O)CC(=O)C=CCC#N:

bond: radicals formed | enthalpy of homolysis (kcal/mol)
C-H: COC(=O)CC(=O)C=[C]CC#N + [H] | 110.1
C-H: COC(=O)CC(=O)[C]=CCC#N + [H] | 107.9
C-C: [CH2]C=CC(=O)CC(=O)OC + [C]#N | 102.0
C-O: C[O] + N#CCC=CC(=O)C[C]=O | 100.3
C-H: [CH2]OC(=O)CC(=O)C=CCC#N + [H] | 99.8
C-C: COC(=O)C[C]=O + [CH]=CCC#N | 97.5
C-C: [CH]=CC(=O)CC(=O)OC + [CH2]C#N | 93.3
C-H: COC(=O)[CH]C(=O)C=CCC#N + [H] | 92.5
C-O: [CH3] + N#CCC=CC(=O)CC([O])=O | 89.2
C-C: CO[C]=O + [CH2]C(=O)C=CCC#N | 84.9
C-H: COC(=O)CC(=O)C=C[CH]C#N + [H] | 79.6
C-C: [CH2]C(=O)OC + N#CCC=C[C]=O | 78.5

O=C(O)Cc1cccc(Br)c1:

C-H: O=C(O)Cc1cc[c]c(Br)c1 + [H] | 114.3
C-H: O=C(O)Cc1[c]c(Br)ccc1 + [H] | 114.2
C-H: O=C(O)Cc1[c]ccc(Br)c1 + [H] | 113.5
C-H: O=C(O)Cc1c[c]cc(Br)c1 + [H] | 112.9
O-H: [O]C(=O)Cc1cccc(Br)c1 + [H] | 109.5
C-O: O=[C]Cc1cccc(Br)c1 + [OH] | 108.9
C-C: [CH2]C(=O)O + Brc1c[c]ccc1 | 97.9
C-H: O=C(O)[CH]c1cccc(Br)c1 + [H] | 84.4
C-Br: O=C(O)Cc1c[c]ccc1 + [Br] | 82.0
C-C: O=[C]O + [CH2]c1cccc(Br)c1 | 79.4

CCCC=Cc1ccc(Cl)cc1:

C-C: [CH]=CCCC + Clc1cc[c]cc1 | 117.4
C-H: CCCC=Cc1c[c]c(Cl)cc1 + [H] | 114.2
C-H: CCCC=Cc1[c]cc(Cl)cc1 + [H] | 112.2
C-H: CCC[C]=Cc1ccc(Cl)cc1 + [H] | 107.7
C-H: CCCC=[C]c1ccc(Cl)cc1 + [H] | 103.3
C-H: [CH2]CCC=Cc1ccc(Cl)cc1 + [H] | 101.3
C-C: [CH2]CC + [CH]=Cc1ccc(Cl)cc1 | 100.9
C-H: C[CH]CC=Cc1ccc(Cl)cc1 + [H] | 98.9
C-Cl: CCCC=Cc1cc[c]cc1 + [Cl] | 97.3
C-C: [CH3] + [CH2]CC=Cc1ccc(Cl)cc1 | 90.1
C-H: CC[CH]C=Cc1ccc(Cl)cc1 + [H] | 80.1
C-C: [CH2]C + [CH2]C=Cc1ccc(Cl)cc1 | 69.7

CC(=O)Oc1nccc(C(C)C)n1:

C-H: CC(=O)Oc1nc[c]c(C(C)C)n1 + [H] | 115.2
C-H: CC(=O)Oc1n[c]cc(C(C)C)n1 + [H] | 107.6
C-H: [CH2]C(C)c1ccnc(OC(C)=O)n1 + [H] | 102.5
C-O: CC([O])=O + CC(C)c1ccn[c]n1 | 101.0
C-C: CC(=O)Oc1n[c]ccn1 + C[CH]C | 99.7
C-H: [CH2]C(=O)Oc1nccc(C(C)C)n1 + [H] | 98.8
C-C: [CH3] + CC(C)c1ccnc(O[C]=O)n1 | 92.9
C-O: C[C]=O + CC(C)c1ccnc([O])n1 | 86.9
C-H: C[C](C)c1ccnc(OC(C)=O)n1 + [H] | 86.3
C-C: C[CH]c1ccnc(OC(C)=O)n1 + [CH3] | 77.7